Geometry and vibrations (calculated, gas phase, Å, at the energy minimum)

**Clc1ccc([C@@H]2CC[C@H](c3ccco3)C2)cc1, C15H15ClO**

32
Clc1ccc([C@@H]2CC[C@H](c3ccco3)C2)cc1
C -1.799 -0.376 3.599
C -1.963 0.592 0.156
H -1.446 -0.983 -1.303
H 0.750 2.549 -0.510
C 3.361 -1.397 -0.631
Cl 5.363 -2.238 -2.239
C 1.431 -0.155 -1.421
C -3.130 -0.583 3.480
C 0.127 0.543 -1.151
H 3.917 -1.858 0.172
C -3.461 -0.251 2.124
C -1.270 1.983 0.148
C 3.856 -1.441 -1.929
H -0.240 0.956 -2.096
O -1.274 0.058 2.419
C -0.962 -0.360 -0.552
H 1.773 -0.725 0.625
H -1.104 -0.484 4.411
H -4.430 -0.291 1.657
C 0.199 1.688 -0.136
H -2.901 0.640 -0.396
H -1.685 2.586 -0.661
C 2.154 -0.756 -0.388
H 3.559 -0.902 -3.979
C 3.161 -0.857 -2.976
H -3.793 -0.927 4.254
H 0.692 1.338 0.773
C 1.953 -0.218 -2.711
H -1.429 2.522 1.079
H 1.409 0.240 -3.527
C -2.306 0.131 1.525
H -0.510 -1.025 0.183

Harmonic vibrations (cm^-1): 9, 33, 44, 71, 96, 133, 183, 206, 231, 238, 327, 356, 375, 405, 417, 488, 499, 534, 609, 640, 648, 664, 706, 719, 733, 743, 813, 821, 840, 842, 870, 874, 892, 901, 932, 949, 956, 961, 981, 983, 1026, 1031, 1035, 1072, 1090, 1103, 1120, 1121, 1151, 1184, 1198, 1211, 1216, 1236, 1249, 1267, 1286, 1297, 1308, 1318, 1330, 1342, 1346, 1363, 1390, 1421, 1444, 1490, 1495, 1509, 1532, 1555, 1620, 1644, 1647, 3021, 3048, 3050, 3061, 3079, 3104, 3112, 3116, 3175, 3176, 3210, 3210, 3256, 3267, 3293
Zero-point energy: 7.163 eV
Entropy at 298.15 K (vibrations below 60 cm^-1 counted as 60): 507.1 J/(mol K)
Rotational constants (GHz): 1.085, 0.170, 0.156

**Cc1nnnc(C(=O)OCNO)c1Br, C6H7BrN4O3**

21
Cc1nnnc(C(=O)OCNO)c1Br
H -1.753 -0.977 -2.961
O -1.755 -1.215 0.727
N 1.250 -0.932 1.232
O -0.805 -3.270 -2.405
N 2.517 0.845 1.958
H 2.047 3.681 0.720
N -1.996 -2.699 -1.862
H -1.143 -3.870 -3.073
H 2.880 3.260 2.233
C -1.902 -1.287 -1.934
C 1.634 1.734 1.478
C 0.344 -0.089 0.728
C 1.951 3.176 1.681
C 0.495 1.279 0.827
C -0.851 -0.739 0.091
H -2.810 -0.867 -1.509
N 2.320 -0.453 1.831
O -0.761 -0.709 -1.234
Br -0.788 2.458 0.135
H 1.148 3.668 2.229
H -2.022 -2.993 -0.893

Harmonic vibrations (cm^-1): 16, 39, 56, 76, 101, 133, 140, 186, 217, 229, 253, 288, 328, 350, 364, 427, 445, 517, 574, 577, 633, 768, 774, 804, 851, 860, 896, 948, 967, 984, 1035, 1060, 1068, 1123, 1181, 1230, 1260, 1328, 1330, 1383, 1396, 1419, 1446, 1464, 1479, 1488, 1505, 1524, 1588, 1795, 3050, 3105, 3118, 3168, 3190, 3522, 3832
Zero-point energy: 3.961 eV
Entropy at 298.15 K (vibrations below 60 cm^-1 counted as 60): 503.9 J/(mol K)
Rotational constants (GHz): 0.814, 0.350, 0.266

**CC#CCSSCCCl, C6H9ClS2**

18
CC#CCSSCCCl
Cl 0.452 3.040 -0.910
H -2.293 0.969 2.486
C -1.334 -0.438 1.245
H -3.304 0.311 1.198
H 2.311 1.808 -1.662
S 2.046 -1.554 0.123
H -2.045 1.492 0.819
C 0.624 0.455 -1.676
C 0.517 -2.296 0.793
C 1.446 1.558 -1.055
C -2.297 0.639 1.449
H 0.180 -3.059 0.094
H 0.829 -2.787 1.716
H 1.763 1.292 -0.052
S 1.543 -1.110 -1.793
H -0.292 0.292 -1.117
H 0.371 0.693 -2.710
C -0.518 -1.306 1.053

Harmonic vibrations (cm^-1): 9, 45, 63, 69, 86, 140, 188, 199, 237, 247, 306, 340, 369, 465, 522, 687, 715, 757, 759, 772, 877, 988, 1058, 1059, 1075, 1144, 1173, 1199, 1236, 1260, 1304, 1328, 1421, 1453, 1472, 1490, 1493, 1496, 2315, 3044, 3054, 3069, 3100, 3113, 3116, 3127, 3144, 3170
Zero-point energy: 3.704 eV
Entropy at 298.15 K (vibrations below 60 cm^-1 counted as 60): 468.1 J/(mol K)
Rotational constants (GHz): 1.000, 0.726, 0.473

**N#Cc1ccc([C@@H]2C=CCC[C@@H]2Br)cc1, C13H12BrN**

27
N#Cc1ccc([C@@H]2C=CCC[C@@H]2Br)cc1
C -0.095 0.117 2.150
C -1.700 0.868 -1.112
N 0.193 3.579 -4.626
H 1.443 0.841 0.138
Br -1.559 -2.495 -0.855
C -0.648 0.548 -0.251
H 1.297 -1.546 -0.107
C -0.647 -1.822 0.736
H 0.974 -3.191 0.414
C 0.014 2.928 -3.686
H -2.692 0.494 -0.898
H -2.310 1.884 -2.903
H 2.545 -1.810 1.948
C 0.849 1.823 -1.665
C 0.624 1.046 -0.536
H 1.836 2.204 -1.882
C -1.492 1.645 -2.239
H 1.478 -0.169 3.490
C 0.831 -2.145 0.677
H -0.393 1.047 2.617
C 1.458 -1.842 2.037
H -1.968 -0.216 1.207
H 1.238 -2.656 2.734
C 0.956 -0.556 2.623
C -0.210 2.121 -2.521
C -0.909 -0.326 0.959
H -1.115 -2.372 1.550

Harmonic vibrations (cm^-1): 40, 50, 75, 115, 132, 165, 207, 222, 244, 286, 328, 372, 412, 416, 491, 500, 547, 562, 598, 640, 654, 690, 750, 768, 793, 828, 855, 862, 880, 917, 975, 981, 984, 994, 998, 1041, 1052, 1072, 1117, 1131, 1165, 1190, 1202, 1223, 1229, 1237, 1270, 1290, 1322, 1330, 1338, 1364, 1376, 1392, 1421, 1445, 1484, 1505, 1545, 1610, 1659, 1700, 2280, 3024, 3046, 3059, 3073, 3093, 3116, 3157, 3178, 3191, 3193, 3210, 3211
Zero-point energy: 5.881 eV
Entropy at 298.15 K (vibrations below 60 cm^-1 counted as 60): 483.1 J/(mol K)
Rotational constants (GHz): 0.698, 0.305, 0.240